Electron affinities of radicals, computed (isolated molecules, 298.15 K, ±0.02 eV):

radical,anion,electron affinity (eV)
[CH2]C(=O)Oc1ccc(O)cn1,[CH2-]C(=O)Oc1ccc(O)cn1,2.222
[CH2]C(=O)Oc1ccc(F)nc1,[CH2-]C(=O)Oc1ccc(F)nc1,2.496
CC(=O)Oc1ccc([O])cn1,CC(=O)Oc1ccc([O-])cn1,2.784